## Calculated interaction energies (isolated molecules, molecules kept rigid in the shapes that they have in contact, zero with the same shapes far apart, from a machine-learned potential, ±0.004 eV)

### C[P@@H]NC(C)=O and CN(C)C (trimethylamine), H···N

distance (Å)  energy (eV)
1.58          -0.164
1.78          -0.351
1.98          -0.392
2.18          -0.369
2.38          -0.323
2.68          -0.248
2.98          -0.185
3.48          -0.114
3.98          -0.072
4.98          -0.033
5.98          -0.017
7.98          -0.007

### O=COCBr and C1CCOC1 (tetrahydrofuran), C···O

distance (Å)  energy (eV)
2.32          -0.204
2.52          -0.328
2.72          -0.357
2.92          -0.340
3.12          -0.304
3.42          -0.244
3.72          -0.190
4.22          -0.125
4.72          -0.084
5.72          -0.041
6.72          -0.023
8.72          -0.009

### Clc1ccn[nH]1 and CC (ethane), N···C

distance (Å)  energy (eV)
2.97          -0.031
3.17          -0.094
3.37          -0.108
3.57          -0.100
3.77          -0.086
4.07          -0.063
4.37          -0.045
4.87          -0.025
5.37          -0.014
6.37          -0.005
7.37          -0.003
9.37          -0.001